Enthalpies of isomers, computed (gas phase, 298.15 K)

**C13H14BNO2 (±1.1 kJ/mol)**

isomer: relative enthalpy (kJ/mol)
- N#Cc1ccc([C@H]2CCC=C[C@H]2B(O)O)cc1: 1
- N#Cc1ccc([C@H]2CCC=C[C@@H]2B(O)O)cc1: 0

**C6H5F2N (±1.7 kJ/mol)**

- N#CC[C@H]1C=C1C(F)F: 262
- C#CC[C@H](C#N)C(F)F: 187
- N#CCC#CCC(F)F: 179
- FCc1ncccc1F: 37
- 3-difluoromethylpyridine, FC(F)c1cccnc1: 9
- 2-difluoromethylpyridine, FC(F)c1ccccn1: 0

**C9H17N (±1.9 kJ/mol)**

- CN(C)C1=C[C@H]1C(C)(C)C: 227
- C/C=C/N(C)CC1CCC1: 145
- CC(C)/C=C/[C@H]1C[C@@H]1CN: 113
- C=C[C@H](CN)C[C@@H](C)C=C: 101
- C=CCN/C=C/C(C)(C)C: 97
- C=C[C@@H]1CC[C@@H](NC)CC1: 46
- N[C@H]1CCCC[C@@H]1C1CC1: 37
- C1CNC[C@H]2CCC[C@H]2C1: 0

**C11H15N5O5S (±4 kJ/mol)**

- O=[N+]([O-])CN(C[N+](=O)[O-])c1cn[nH]c1O[C@]12CCS[C@H]1CC2: 671
- NN[C@H]1S[C@@H](NC(=O)c2cc([N+](=O)[O-])co2)C[C@H]1C/C=N\O: 516
- C[C@H]1[C@@H](/N=C/c2nnc[nH]2)[C@H](SC[N+](=O)[O-])C[C@]1(O)C(=O)O: 259
- CC(=O)C[C@H](ONc1nc(S(N)(=O)=O)c(C)[nH]1)c1ncco1: 174
- COC(=O)[C@H]1OCCCC[C@@H]1NC(=O)NC(=O)c1nnsn1: 0